Proton affinities of C=CC(CC(C)=O)OC(=O)CC=O, computed (isolated molecules, 298.15 K, machine-learned potential, ±2 kJ/mol)

ion formed: atom | proton affinity (kJ/mol)
C=CC(CC(C)=[OH+])OC(=O)CC=O: O | 893.8
C=CC(CC(C)=O)OC(=[OH+])CC=O: O | 891.6